**Acidities (computed, gas phase, 298.15 K, from a machine-learned potential, ±2 kJ/mol)**

**CS(=O)(=O)c1ccnc(S)c1**

ion formed: atom; deprotonation enthalpy (kJ/mol)
- CS(=O)(=O)c1ccnc([S-])c1: S; 1376
- [CH2-]S(=O)(=O)c1ccnc(S)c1: C; 1482

**C#CCNc1cccc(CN)c1**

- C#CC[N-]c1cccc(CN)c1: N; 1495
- [C-]#CCNc1cccc(CN)c1: C; 1548
- C#CCNc1cccc(C[NH-])c1: N; 1630

**CC(C)(C)COC(=O)C(O)S(C)(=O)=O**

- CC(C)(C)COC(=O)[C-](O)S(C)(=O)=O: C; 1456
- [CH2-]S(=O)(=O)C(O)C(=O)OCC(C)(C)C: C; 1492

**NC=[O+][O-]**

- [NH-]C=[O+][O-]: N; 1417

**COCNC(=O)C(N)NC(C)=O**

- COCNC(=O)C(N)[N-]C(C)=O: N; 1441
- COC[N-]C(=O)C(N)NC(C)=O: N; 1462
- [CH2-]C(=O)NC(N)C(=O)NCOC: C; 1519
- COCNC(=O)[C-](N)NC(C)=O: C; 1522
- COCNC(=O)C([NH-])NC(C)=O: N; 1551